Computed deprotonation enthalpies of C=COCC(=C)C(=O)O (gas phase, 298.15 K, from a machine-learned potential, ±0.5 kcal/mol):

ion formed: atom | deprotonation enthalpy (kcal/mol)
C=COCC(=C)C(=O)[O-]: O | 338.5